Geometry, calculated (gas phase, Å, at the energy minimum)

18
C5H10ClNSi
H 0.526 1.461 -1.508
H -0.883 -0.514 -0.811
C -1.014 -1.012 2.564
H 0.711 -1.031 -3.195
C -0.742 0.769 0.884
Cl -1.667 2.093 0.107
H 0.353 -0.963 0.356
N -0.428 -1.805 3.167
Si 1.752 -0.517 -2.282
C 0.966 0.600 -1.001
C -0.095 -0.114 -0.168
H -2.211 0.695 2.466
H 0.018 1.258 1.490
H 2.400 -1.667 -1.618
H 2.762 0.220 -3.065
H -2.482 -0.471 1.175
C -1.715 0.008 1.784
H 1.751 0.989 -0.346

Structure: N#CC[C@H](Cl)CC[SiH3]